Effects of one substituent (computed, isolated molecules, 298.15 K, from a machine-learned potential, ±2 kJ/mol)

Bond dissociation enthalpy:

substituent	molecule	product	bond dissociation enthalpy (kJ/mol)
tert-butyl	CC(C)(C)c1ccc([SiH3])cc1	CC(C)(C)c1[c]cc([SiH3])cc1 + [H]	464.8
4-methoxyphenyl	COc1ccc(-c2ccc([SiH3])cc2)cc1	COc1ccc(-c2[c]cc([SiH3])cc2)cc1 + [H]	469.4
4-pyridyl	[SiH3]c1ccc(-c2ccncc2)cc1	[SiH3]c1c[c]c(-c2ccncc2)cc1 + [H]	470.2
H	silylbenzene ([SiH3]c1ccccc1)	[SiH3]c1c[c]ccc1 + [H]	470.2
methylsulfonyl	CS(=O)(=O)c1ccc([SiH3])cc1	CS(=O)(=O)c1[c]cc([SiH3])cc1 + [H]	477.6

substituent	molecule	product	bond dissociation enthalpy (kJ/mol)
ethyl	CCc1cocc1CC	CCc1[c]occ1CC + [H]	498.7
cyclopropyl	CCc1cocc1C1CC1	CCc1[c]occ1C1CC1 + [H]	499.4
vinyl	C=Cc1cocc1CC	C=Cc1co[c]c1CC + [H]	499.9
acetoxy	CCc1cocc1OC(C)=O	CCc1[c]occ1OC(C)=O + [H]	500.8
nitro	CCc1cocc1[N+](=O)[O-]	CCc1[c]occ1[N+](=O)[O-] + [H]	504.9

Proton affinity:

substituent	molecule	product	proton affinity (kJ/mol)
methylsulfonyl	CC(=O)Nc1cccc(S(C)(=O)=O)n1	CC(=O)Nc1cccc(S(C)(=O)=O)[nH+]1	925.7
methylthio	CSc1cccc(NC(C)=O)n1	CSc1cccc(NC(C)=O)[nH+]1	963.6
hydroxymethyl	CC(=O)Nc1cccc(CO)n1	CC(=O)Nc1cccc(CO)[nH+]1	972.0
tert-butyl	CC(=O)Nc1cccc(C(C)(C)C)n1	CC(=O)Nc1cccc(C(C)(C)C)[nH+]1	984.3
aminomethyl	CC(=O)Nc1cccc(CN)n1	CC(=O)Nc1cccc(CN)[nH+]1	993.1